**Enthalpies of isomers, calculated (isolated molecules, 298.15 K)**

**C14H12FNO (±0.3 kcal/mol)**

isomer: enthalpy above the lowest of these (kcal/mol)
- OCc1cccc(/N=C\c2ccccc2)c1F: 3.7
- OCc1cccc(/N=C/c2ccccc2)c1F: 0.0

**C10H12BrNO2 (±0.6 kcal/mol)**

- COc1ccc(COC(=N)CBr)cc1: 39.2
- O=C(NCCc1ccccc1)OCBr: 8.8
- Nc1ccc(C[C@@H](Br)CC(=O)O)cc1: 0.0
- CC(=O)N[C@@H](Br)COc1ccccc1: 17.6
- O=[N+]([O-])CC[C@@H](CBr)c1ccccc1: 77.4

**C5H6BrNO3 (±0.2 kcal/mol)**

- NC(=O)[C@@H]1C[C@@H](Br)C(=O)O1: 0.0
- NC(=O)[C@@H]1C[C@H](Br)C(=O)O1: 0.3

**C13H16O (±0.2 kcal/mol)**

- O/C(=C\C1CC1)CCc1ccccc1: 0.0
- O/C(=C/C1CC1)CCc1ccccc1: 2.3